Tautomeric equilibria (calculated, isolated molecules, 298.15 K, machine-learned potential, ±0.4 kcal/mol):

tautomer A: tautomer B, ΔH (A to B) (kcal/mol), ΔG (A to B) (kcal/mol), B at equilibrium (%)
C=CC1=NNC(=C)N1: C=Cc1n[nH]c(C)n1, -27.6, -28.1, >99
C=Cc1nnc(C)[nH]1: C=Cc1n[nH]c(C)n1, -5.8, -5.9, >99
C=CC1=NC(=C)NN1: C=Cc1n[nH]c(C)n1, -34.6, -35.4, >99
CC=C1N=CC(=O)S1: C=Cc1ncc(O)s1, 8.8, 8.8, <1
C=CC1=NCC(=O)S1: C=Cc1ncc(O)s1, 7.3, 7.3, <1
CC=C1N=NN=N1: C=Cc1nn[nH]n1, -21.5, -20.9, >99
C=Cc1nnn[nH]1: C=Cc1nn[nH]n1, -2.1, -1.9, 96
C=Cc1n[nH]c(F)n1: C=Cc1nnc(F)[nH]1, 7.1, 6.8, <1
C=Cc1nc(F)n[nH]1: C=Cc1nnc(F)[nH]1, 8.8, 8.6, <1
CC=C1N=NC(F)=N1: C=Cc1nnc(F)[nH]1, -10.3, -10.2, >99